# Bonds broken and formed, computed (gas phase, 298.15 K, bond dissociation enthalpies in kcal/mol, machine-learned potential, ±0.6 kcal/mol)

Oc1cc2ccc(C(F)(F)F)cc2o1 + Cl → FC(F)(F)c1ccc2cc(Cl)oc2c1 + O: ΔH 3.4 kcal/mol
  broken: C-O in Oc1cc2ccc(C(F)(F)F)cc2o1 120.2, Cl-H in Cl 103.0
  formed: C-Cl in FC(F)(F)c1ccc2cc(Cl)oc2c1 101.2, O-H in O 118.6

C#CC1CCCC1C(N)=O + Br → NBr + C#CC1CCCC1C=O: ΔH 45.8 kcal/mol
  broken: N-C in C#CC1CCCC1C(N)=O 100.3, Br-H in Br 87.2
  formed: N-Br in NBr 52.1, C-H in C#CC1CCCC1C=O 89.6

COc1cc2ccc(-c3ccccc3)cc2o1 + CCl → Cc1ccccc1 + COc1cc2ccc(Cl)cc2o1: ΔH 2.1 kcal/mol
  broken: C-C in COc1cc2ccc(-c3ccccc3)cc2o1 118.5, C-Cl in CCl 83.6
  formed: C-C in Cc1ccccc1 103.0, C-Cl in COc1cc2ccc(Cl)cc2o1 97.0